Geometry and vibrations, computed (gas phase, Å, at the energy minimum)

**CC(C)(C)c1cccc(C(C)(C)C)c1, C14H22**

36
CC(C)(C)c1cccc(C(C)(C)C)c1 C14H22
C -3.0180 1.4988 -1.8228
C -2.1544 0.3339 -1.3463
C -1.6815 -0.4476 -2.5771
C -3.0206 -0.5780 -0.4701
C -0.9433 0.8039 -0.5469
C -0.6803 2.1453 -0.2940
C 0.4432 2.5152 0.4441
C 1.3115 1.5562 0.9352
C 1.0781 0.1957 0.6986
C 2.0509 -0.8427 1.2478
C 1.6382 -2.2692 0.8937
C 2.1108 -0.7263 2.7746
C 3.4461 -0.5894 0.6658
C -0.0491 -0.1498 -0.0394
H -2.4606 2.1712 -2.4753
H -3.8656 1.1103 -2.3882
H -3.4108 2.0758 -0.9853
H -1.0597 0.1800 -3.2158
H -2.5404 -0.7864 -3.1586
H -1.0988 -1.3239 -2.2956
H -2.4677 -1.4552 -0.1362
H -3.8907 -0.9213 -1.0321
H -3.3707 -0.0432 0.4129
H -1.3400 2.9154 -0.6643
H 0.6357 3.5624 0.6345
H 2.1765 1.8679 1.5050
H 2.3656 -2.9676 1.3081
H 1.6064 -2.4219 -0.1856
H 0.6613 -2.5194 1.3081
H 2.8099 -1.4600 3.1791
H 2.4419 0.2630 3.0881
H 1.1295 -0.9082 3.2133
H 3.4298 -0.6724 -0.4211
H 3.8124 0.4036 0.9233
H 4.1531 -1.3228 1.0568
H -0.2488 -1.1931 -0.2340

Harmonic vibrations (cm^-1): 37, 44, 115, 137, 139, 231, 233, 251, 264, 277, 292, 312, 326, 326, 337, 343, 351, 367, 385, 392, 446, 491, 496, 531, 545, 651, 686, 724, 771, 811, 849, 907, 917, 925, 946, 946, 955, 956, 961, 962, 995, 1017, 1045, 1050, 1053, 1055, 1116, 1140, 1162, 1199, 1245, 1245, 1246, 1249, 1292, 1317, 1331, 1355, 1398, 1399, 1399, 1403, 1428, 1429, 1455, 1487, 1487, 1490, 1490, 1493, 1495, 1507, 1510, 1512, 1513, 1523, 1527, 1532, 1631, 1652, 3028, 3028, 3028, 3028, 3032, 3033, 3102, 3102, 3103, 3103, 3108, 3109, 3109, 3110, 3115, 3115, 3117, 3118, 3175, 3191, 3204, 3212
Zero-point energy: 854 kJ/mol
Entropy at 298.15 K (vibrations below 60 cm^-1 counted as 60): 498.3 J/(mol K)
Rotational constants (GHz): 1.220, 0.420, 0.362

**CC(C)(C)c1cccc(C(F)(F)F)c1, C11H13F3**

27
CC(C)(C)c1cccc(C(F)(F)F)c1 C11H13F3
C 2.1321 1.6383 0.6032
C 1.3658 0.6937 -0.3188
C 2.2658 -0.5047 -0.6404
C 1.0371 1.4431 -1.6148
C 0.0719 0.1967 0.3159
C -0.3460 0.5813 1.5896
C -1.5346 0.1033 2.1366
C -2.3366 -0.7721 1.4217
C -1.9286 -1.1635 0.1508
C -2.7984 -2.0706 -0.6671
F -3.6322 -1.3766 -1.4576
F -2.0810 -2.8648 -1.4709
F -3.5598 -2.8612 0.0966
C -0.7455 -0.6865 -0.3952
H 2.4166 1.1489 1.5350
H 1.5494 2.5279 0.8427
H 3.0456 1.9629 0.1053
H 1.7869 -1.1887 -1.3399
H 2.5075 -1.0609 0.2653
H 3.1969 -0.1596 -1.0914
H 1.9554 1.8060 -2.0783
H 0.5308 0.7986 -2.3323
H 0.3918 2.2984 -1.4143
H 0.2556 1.2603 2.1748
H -1.8302 0.4158 3.1280
H -3.2564 -1.1519 1.8404
H -0.4598 -1.0141 -1.3847

Harmonic vibrations (cm^-1): 2, 41, 103, 125, 147, 231, 245, 269, 297, 310, 321, 329, 347, 367, 385, 412, 472, 476, 536, 546, 590, 664, 667, 718, 724, 807, 816, 886, 925, 939, 947, 957, 963, 1002, 1017, 1048, 1055, 1100, 1118, 1149, 1175, 1195, 1212, 1246, 1247, 1298, 1324, 1350, 1365, 1402, 1403, 1432, 1468, 1488, 1490, 1496, 1511, 1514, 1525, 1532, 1640, 1661, 3030, 3031, 3035, 3106, 3107, 3110, 3113, 3116, 3119, 3192, 3199, 3213, 3219
Zero-point energy: 572 kJ/mol
Entropy at 298.15 K (vibrations below 60 cm^-1 counted as 60): 472.5 J/(mol K)
Rotational constants (GHz): 1.266, 0.407, 0.350

**CC(C)(C)c1cccc(C2CC2)c1, C13H18**

31
CC(C)(C)c1cccc(C2CC2)c1 C13H18
C 2.9144 -1.1855 1.3383
C 1.8266 -0.1173 1.2618
C 1.1832 0.0122 2.6470
C 2.4850 1.2143 0.8843
C 0.7538 -0.4628 0.2339
C 0.7921 -1.6228 -0.5360
C -0.2140 -1.8912 -1.4627
C -1.2710 -1.0129 -1.6351
C -1.3366 0.1592 -0.8760
C -2.4487 1.1302 -1.0229
C -3.8492 0.6523 -1.3140
C -3.0775 1.3798 -2.3710
C -0.3225 0.4115 0.0430
H 3.4296 -1.3025 0.3846
H 3.6540 -0.8949 2.0847
H 2.5054 -2.1527 1.6312
H 0.4302 0.7990 2.6662
H 0.7028 -0.9224 2.9374
H 1.9439 0.2541 3.3909
H 2.9487 1.1494 -0.1004
H 3.2565 1.4696 1.6125
H 1.7595 2.0266 0.8629
H 1.6014 -2.3283 -0.4262
H -0.1666 -2.7957 -2.0534
H -2.0412 -1.2393 -2.3609
H -2.3723 1.9921 -0.3745
H -4.6656 1.1683 -0.8325
H -3.9850 -0.4128 -1.4291
H -3.3675 2.3918 -2.6082
H -2.6906 0.8075 -3.2011
H -0.3785 1.3232 0.6256

Harmonic vibrations (cm^-1): 43, 51, 125, 140, 161, 232, 233, 271, 305, 319, 324, 331, 353, 388, 397, 481, 485, 531, 561, 637, 697, 719, 780, 805, 807, 830, 873, 894, 916, 940, 946, 952, 956, 962, 991, 1015, 1048, 1051, 1054, 1066, 1074, 1119, 1133, 1149, 1197, 1207, 1211, 1242, 1246, 1251, 1313, 1319, 1352, 1394, 1399, 1404, 1429, 1470, 1476, 1487, 1490, 1495, 1509, 1512, 1520, 1525, 1531, 1632, 1655, 3028, 3028, 3033, 3102, 3103, 3110, 3110, 3115, 3117, 3144, 3147, 3164, 3169, 3171, 3190, 3214, 3230, 3243
Zero-point energy: 723 kJ/mol
Entropy at 298.15 K (vibrations below 60 cm^-1 counted as 60): 461.3 J/(mol K)
Rotational constants (GHz): 1.662, 0.447, 0.393

**CC(C)(C)c1cccc(C=O)c1, C11H14O**

26
CC(C)(C)c1cccc(C=O)c1 C11H14O
C 1.6989 -1.5814 0.2614
C 1.1825 -0.2426 0.7813
C 0.8941 -0.3840 2.2800
C 2.2747 0.8120 0.5714
C -0.0884 0.1971 0.0640
C -0.7011 1.4094 0.4208
C -1.8605 1.8526 -0.1983
C -2.4437 1.0874 -1.2029
C -1.8517 -0.1138 -1.5709
C -2.4703 -0.9245 -2.6395
O -2.0377 -1.9828 -3.0366
C -0.6838 -0.5544 -0.9412
H 0.9705 -2.3787 0.4101
H 1.9449 -1.5329 -0.7993
H 2.6055 -1.8511 0.8031
H 1.7966 -0.7003 2.8047
H 0.5644 0.5580 2.7167
H 0.1173 -1.1286 2.4547
H 3.1876 0.5101 1.0864
H 2.5008 0.9272 -0.4888
H 1.9749 1.7842 0.9611
H -0.2628 2.0187 1.1997
H -2.3067 2.7900 0.1021
H -3.3489 1.4173 -1.6965
H -3.3893 -0.4929 -3.0760
H -0.2681 -1.4961 -1.2677

Harmonic vibrations (cm^-1): 42, 110, 130, 141, 228, 238, 249, 276, 323, 325, 333, 348, 387, 447, 449, 464, 536, 592, 659, 706, 712, 809, 835, 933, 936, 945, 948, 957, 963, 1002, 1015, 1022, 1048, 1055, 1111, 1133, 1188, 1223, 1246, 1247, 1308, 1321, 1352, 1401, 1404, 1417, 1432, 1472, 1488, 1490, 1494, 1507, 1514, 1520, 1529, 1634, 1650, 1754, 2927, 3030, 3030, 3035, 3106, 3107, 3112, 3113, 3115, 3116, 3174, 3183, 3203, 3215
Zero-point energy: 583 kJ/mol
Entropy at 298.15 K (vibrations below 60 cm^-1 counted as 60): 438.9 J/(mol K)
Rotational constants (GHz): 1.525, 0.641, 0.500

**CC(C)(C)c1cccc(Cc2ccccc2)c1, C17H20**

37
CC(C)(C)c1cccc(Cc2ccccc2)c1 C17H20
C 1.5212 -1.7055 -2.5079
C 1.3558 -0.2238 -2.1511
C 2.4202 0.5955 -2.8890
C -0.0199 0.2326 -2.6301
C 1.5311 -0.0472 -0.6464
C 2.7354 -0.4276 -0.0398
C 2.9189 -0.2939 1.3272
C 1.9020 0.2258 2.1251
C 0.6994 0.6138 1.5496
C -0.4131 1.1969 2.3924
C -1.7614 0.5986 2.0822
C -2.7653 1.3532 1.4815
C -3.9960 0.7817 1.1664
C -4.2356 -0.5557 1.4532
C -3.2393 -1.3182 2.0585
C -2.0131 -0.7452 2.3662
C 0.5290 0.4702 0.1692
H 2.5070 -2.0755 -2.2289
H 1.3987 -1.8477 -3.5829
H 0.7747 -2.3106 -1.9931
H 3.4269 0.2861 -2.6108
H 2.3170 1.6564 -2.6599
H 2.3118 0.4642 -3.9668
H -0.0946 0.0799 -3.7071
H -0.8201 -0.3360 -2.1553
H -0.1845 1.2918 -2.4305
H 3.5365 -0.8384 -0.6393
H 3.8545 -0.5985 1.7757
H 2.0458 0.3254 3.1932
H -0.4587 2.2771 2.2364
H -0.1744 1.0410 3.4460
H -2.5826 2.3962 1.2561
H -4.7639 1.3823 0.6991
H -5.1889 -1.0025 1.2093
H -3.4188 -2.3597 2.2864
H -1.2359 -1.3446 2.8236
H -0.4201 0.7620 -0.2584

Harmonic vibrations (cm^-1): 11, 21, 35, 55, 125, 155, 197, 233, 237, 276, 292, 316, 321, 335, 349, 358, 387, 410, 444, 458, 484, 536, 562, 573, 629, 645, 700, 712, 720, 764, 797, 833, 836, 859, 898, 920, 921, 938, 946, 955, 957, 962, 987, 993, 1004, 1016, 1019, 1048, 1050, 1054, 1098, 1112, 1141, 1171, 1188, 1198, 1200, 1223, 1232, 1245, 1246, 1296, 1315, 1335, 1351, 1354, 1365, 1399, 1402, 1429, 1464, 1482, 1487, 1490, 1491, 1494, 1508, 1513, 1524, 1530, 1533, 1631, 1635, 1651, 1655, 3027, 3028, 3032, 3034, 3078, 3102, 3103, 3108, 3109, 3115, 3117, 3169, 3170, 3170, 3180, 3184, 3194, 3194, 3197, 3206
Zero-point energy: 845 kJ/mol
Entropy at 298.15 K (vibrations below 60 cm^-1 counted as 60): 521.6 J/(mol K)
Rotational constants (GHz): 0.740, 0.293, 0.244

**CC(C)(C)c1cccc(F)c1, C10H13F**

24
CC(C)(C)c1cccc(F)c1 C10H13F
C 0.5561 -1.4161 -1.6354
C -0.4669 -0.7565 -0.7145
C -1.1581 -1.8525 0.1037
C -1.5065 -0.0392 -1.5826
C 0.1778 0.2500 0.2322
C -0.6145 0.9491 1.1512
C -0.0592 1.8720 2.0257
C 1.3087 2.1300 2.0130
C 2.0773 1.4345 1.1040
F 3.4035 1.6594 1.0676
C 1.5474 0.5084 0.2205
H 0.0483 -2.1247 -2.2897
H 1.0602 -0.6829 -2.2654
H 1.3102 -1.9648 -1.0706
H -1.6270 -2.5763 -0.5646
H -0.4379 -2.3792 0.7300
H -1.9314 -1.4410 0.7508
H -1.9755 -0.7483 -2.2662
H -1.0384 0.7491 -2.1724
H -2.2898 0.4131 -0.9756
H -1.6797 0.7699 1.1878
H -0.6930 2.3962 2.7268
H 1.7681 2.8424 2.6813
H 2.2203 0.0073 -0.4575

Harmonic vibrations (cm^-1): 45, 126, 199, 234, 240, 276, 287, 322, 336, 348, 389, 408, 471, 485, 525, 541, 626, 699, 713, 800, 831, 893, 909, 936, 947, 957, 963, 991, 1020, 1048, 1055, 1096, 1132, 1182, 1235, 1247, 1249, 1307, 1317, 1344, 1401, 1402, 1431, 1471, 1488, 1491, 1494, 1508, 1514, 1524, 1532, 1638, 1660, 3030, 3030, 3034, 3105, 3106, 3110, 3112, 3116, 3119, 3186, 3201, 3220, 3225
Zero-point energy: 538 kJ/mol
Entropy at 298.15 K (vibrations below 60 cm^-1 counted as 60): 413.2 J/(mol K)
Rotational constants (GHz): 1.975, 0.746, 0.614